## Computed conformers of C=C[C@@H](COC)S/C=C/C (gas phase, atoms numbered as in the SMILES, hydrogens last, ±0.4 kJ/mol)

| conformer | shape | relative energy (kJ/mol) |
| --- | --- | --- |
| 1 | C1-C2-C3-C4 130°; C2-C3-C4-O5 -63°; C3-C4-O5-C6 -180°; C2-C3-S7-C8 65°; C3-S7-C8-C9 140° | 0.0 |
| 2 | C1-C2-C3-C4 127°; C2-C3-C4-O5 62°; C3-C4-O5-C6 178°; C2-C3-S7-C8 74°; C3-S7-C8-C9 -136° | 1.4 |
| 3 | C1-C2-C3-C4 -2°; C2-C3-C4-O5 -69°; C3-C4-O5-C6 -178°; C2-C3-S7-C8 161°; C3-S7-C8-C9 139° | 2.3 |
| 4 | C1-C2-C3-C4 -13°; C2-C3-C4-O5 -168°; C3-C4-O5-C6 -176°; C2-C3-S7-C8 -61°; C3-S7-C8-C9 -135° | 2.5 |
| 5 | C1-C2-C3-C4 116°; C2-C3-C4-O5 -177°; C3-C4-O5-C6 -178°; C2-C3-S7-C8 158°; C3-S7-C8-C9 -137° | 4.2 |